A relaxed molecule, calculated positions (Å). Atoms in the order of the SMILES, hydrogens last

## C=CC/C=C\[C@@H]1C[C@@H]1C#N

C1: at (1.359, -1.639, 2.107)
C2: at (1.459, -0.339, 2.379)
C3: at (0.502, 0.724, 1.909)
C4: at (-0.745, 0.188, 1.277)
C5: at (-1.026, 0.155, -0.028)
C6: at (-0.146, 0.642, -1.106)
C7: at (-0.742, 1.322, -2.304)
C8: at (-0.162, -0.061, -2.459)
C9: at (-1.058, -1.168, -2.661)
N10: at (-1.788, -2.052, -2.813)
H11: at (0.549, -2.029, 1.506)
H12: at (2.090, -2.341, 2.480)
H13: at (2.289, 0.012, 2.983)
H14: at (0.225, 1.340, 2.768)
H15: at (1.030, 1.397, 1.229)
H16: at (-1.474, -0.234, 1.960)
H17: at (-1.970, -0.273, -0.344)
H18: at (0.837, 0.977, -0.813)
H19: at (-1.818, 1.399, -2.340)
H20: at (-0.197, 2.134, -2.759)
H21: at (0.785, -0.156, -2.968)